**Isomers of C11H12N2O3, calculated (isolated molecules, 298.15 K, from a machine-learned potential, ±0.03 eV)**

{"isomer": "CC(=O)NCC(O)(O)c1ccc(C#N)cc1", "relative_enthalpy_ev": 0.000}
{"isomer": "O=C(C[N+](=O)[O-])Nc1cccc(C2CC2)c1", "relative_enthalpy_ev": 3.730}